**Isomers of C14H9NO, computed (gas phase, 298.15 K, ±3 kJ/mol)**

isomer	enthalpy above the lowest of these (kJ/mol)
N#Cc1ccc(C(=O)c2ccccc2)cc1	0.0
N#Cc1ccc([C@H]2C=C2c2ccco2)cc1	274.2